Calculated positions (bohr), a relaxed molecule. Atoms in the order of the SMILES, hydrogens last

**C#C[C@H]1C[C@@H]1/C=C\C=C**

{"atoms": ["C", "C", "C", "C", "C", "C", "C", "C", "C", "H", "H", "H", "H", "H", "H", "H", "H", "H", "H"],
 "positions": [[7.119, 0.408, -2.102], [5.348, -0.76, -1.268], [3.231, -2.125, -0.251], [2.717, -2.021, 2.544], [0.986, -0.638, 0.762], [-1.56, -1.655, 0.31], [-3.659, -0.315, -0.18], [-3.823, 2.417, -0.381], [-5.991, 3.634, -0.864], [8.683, 1.424, -2.839], [2.778, -3.873, -1.205], [1.997, -3.717, 3.42], [3.994, -0.91, 3.679], [1.218, 1.387, 0.697], [-1.717, -3.697, 0.4], [-5.41, -1.34, -0.46], [-2.112, 3.511, -0.135], [-6.06, 5.667, -1.009], [-7.74, 2.607, -1.122]]}